Conformers, computed (gas phase, atoms numbered as in the SMILES, hydrogens last, ±0.1 kcal/mol)

C#CCC(=C=O)[N+](=O)[O-]

conformer: shape | energy above the lowest (kcal/mol)
1: C2-C3-C4-C5 0°; C3-C4-N7-O8 0° | 0.00
2: C2-C3-C4-C5 -101°; C3-C4-N7-O8 4° | 1.44

CO/C=C/CC1CCC1

1: C1-O2-C3-C4 1°; C3-C4-C5-C6 115°; C4-C5-C6-C7 -69° | 0.00
2: C1-O2-C3-C4 0°; C3-C4-C5-C6 -114°; C4-C5-C6-C7 55° | 0.70
3: C1-O2-C3-C4 0°; C3-C4-C5-C6 117°; C4-C5-C6-C7 72° | 0.92
4: C1-O2-C3-C4 1°; C3-C4-C5-C6 4°; C4-C5-C6-C7 71° | 0.97
5: C1-O2-C3-C4 -168°; C3-C4-C5-C6 114°; C4-C5-C6-C7 -69° | 2.22